**Calculated bond strengths (isolated molecules, 298.15 K, machine-learned potential, ±2 kJ/mol)**

FC(F)(F)c1nnco1:

| bond | radicals formed | bond dissociation enthalpy (kJ/mol) |
| --- | --- | --- |
| C-F | [F] + F[C](F)c1nnco1 | 497.4 |
| C-C | F[C](F)F + [c]1nnco1 | 465.9 |
| C-H | FC(F)(F)c1nn[c]o1 + [H] | 510.9 |

FC(F)(F)c1nnsn1:

| bond | radicals formed | bond dissociation enthalpy (kJ/mol) |
| --- | --- | --- |
| C-F | [F] + F[C](F)c1nnsn1 | 493.6 |
| C-C | F[C](F)F + [c]1nnsn1 | 449.1 |

FC(F)(F)n1cnnc1:

| bond | radicals formed | bond dissociation enthalpy (kJ/mol) |
| --- | --- | --- |
| C-F | [F] + F[C](F)n1cnnc1 | 520.7 |
| C-N | F[C](F)F + C1=NN=C[N]1 | 388.4 |
| C-H | FC(F)(F)n1[c]nnc1 + [H] | 501.3 |